Interaction energies of [SiH4] and naphthalene (c1ccc2ccccc2c1), Si···C (calculated, isolated molecules, molecules kept rigid in the shapes that they have in contact, zero with the same shapes far apart, ±0.1 kcal/mol)

distance (Å),energy (kcal/mol)
3.09,-1.5
3.29,-3.0
3.49,-3.3
3.69,-3.1
3.89,-2.7
4.19,-2.1
4.49,-1.5
4.99,-0.9
5.49,-0.5
6.49,-0.2
7.49,-0.1
9.49,0.0